**Enthalpies of isomers (calculated, isolated molecules, 298.15 K)**

C3H5NO3 (±0.014 eV):

isomer: enthalpy above the lowest of these (eV)
- O=CCC[N+](=O)[O-]: 1.718
- C=NOC(=O)CO: 0.624
- CC(=O)O/N=C\O: 0.000

C17H16ClN3O (±0.04 eV):

- C=C[C@@H]1CC[C@H](N)c2c(C#Cn3c(Cl)cnc3O)cccc21: 1.428
- N#Cc1cc([C@@H](CN)[C@H](O)/C=C\c2ccccc2)ncc1Cl: 0.000

C7H14N2O (±0.02 eV):

- O/N=C/N1CCCCCC1: 2.155
- CC(C)(C)[C@@H]1N[C@H]1C(N)=O: 0.457
- C=CC[C@@H](CN)CC(N)=O: 0.357
- C=C(C)[C@@H](N)CNC(C)=O: 0.314
- NC(=O)[C@@H]1CCCNCC1: 0.000

C13H18O2Si (±0.011 eV):

- C[Si](C)(C)/C=C\[C@@H](C=O)Oc1ccccc1: 0.083
- C[Si](C)(C)/C=C/[C@@H](C=O)Oc1ccccc1: 0.000

C7H7F3O2 (±0.01 eV):

- C=C/C=C(/OC(F)(F)F)C(C)=O: 0.059
- C=C/C=C(\OC(F)(F)F)C(C)=O: 0.000

C14H18N6 (±0.013 eV):

- CCc1nnc([C@@H](C)N2c3ccnnc3[C@@H]3CC[C@H]32)[nH]1: 1.172
- CCc1nnc([C@@H](C)N2c3ccnnc3[C@H]3CC[C@@H]32)[nH]1: 1.156
- CCc1nnc([C@@H](C)N2c3ccnnc3[C@@H]3CC[C@@H]32)[nH]1: 0.007
- CCc1nnc([C@@H](C)N2c3ccnnc3[C@H]3CC[C@H]32)[nH]1: 0.000

C15H27ClN2O4S2 (±0.015 eV):

- C[C@@]12S[C@@H](OC[C@]3(N)CCS[C@@H]3N)C[C@@H]1C[C@@H](Cl)OCO[C@H]2CO: 0.291
- C[C@@]12S[C@@H](OC[C@@]3(N)CCS[C@H]3N)C[C@H]1C[C@@H](Cl)OCO[C@@H]2CO: 0.185
- C[C@@]12S[C@@H](OC[C@]3(N)CCS[C@H]3N)C[C@H]1C[C@H](Cl)OCO[C@H]2CO: 0.051
- C[C@@]12S[C@@H](OC[C@@]3(N)CCS[C@H]3N)C[C@@H]1C[C@@H](Cl)OCO[C@H]2CO: 0.000

C10H11NO2S (±0.01 eV):

- O=C(CS)O/N=C\Cc1ccccc1: 0.013
- O=C(CS)O/N=C/Cc1ccccc1: 0.000